Reaction energies (calculated, gas phase, 298.15 K, machine-learned potential, ±0.9 kcal/mol)

| reaction | type | reaction enthalpy (kcal/mol) |
| --- | --- | --- |
| C=CC(OC(=O)CS(C)=O)C1CC1 + hydrogen ([H][H]) ⇌ C=CC(OC(=O)CS(C)=O)C(C)C | opening of the three-membered ring with hydrogen | -37.2 |
| C=CC(OC(=O)CS(C)=O)C1CC1 + 1,3-butadiene (C=CC=C) ⇌ CS(=O)CC(=O)OC(C1CC=CCC1)C1CC1 | Diels-Alder reaction with 1,3-butadiene | -40.4 |
| C=CC(OC(=O)CS(C)=O)C1CC1 + bromine (BrBr) ⇌ CS(=O)CC(=O)OC(C(Br)CBr)C1CC1 | addition of bromine to the C=C bond | -29.5 |
| C=CC(OC(=O)CS(C)=O)C1CC1 + water (O) ⇌ C=CC(O)C1CC1 + CS(=O)CC(=O)O | hydrolysis of the C(=O)-O bond | 2.0 |
| C=CC(OC(=O)CS(C)=O)SC + water (O) ⇌ CSC(CCO)OC(=O)CS(C)=O | addition of water to the C=C bond | -9.2 |
| C=CC(OC(=O)CS(C)=O)SC + chlorine (ClCl) ⇌ C=CC(Cl)(OC(=O)CS(C)=O)SC + hydrogen chloride (Cl) | chlorination of a saturated carbon | -22.8 |
| C=CC(OC(=O)CS(C)=O)SC + water (O) ⇌ CSC(OC(=O)CS(C)=O)C(C)O | addition of water to the C=C bond | -16.4 |
| C=CC(OC(=O)CS(C)=O)SC + hydrogen peroxide (OO) ⇌ C=CC(OC(=O)CS(C)=O)S(C)=O + water (O) | oxidation of the sulfur atom with hydrogen peroxide | -50.7 |
| C=CC(OC(=O)CS)C(N)=O + hydrogen bromide (Br) ⇌ NC(=O)C(CCBr)OC(=O)CS | addition of hydrogen bromide to the C=C bond | -18.7 |
| C=CC(OC(=O)CS)C(N)=O + hydrogen ([H][H]) ⇌ CCC(OC(=O)CS)C(N)=O | hydrogenation of the C=C bond | -31.7 |
| C=CC(OC(=O)CS)C(N)=O + hydrogen chloride (Cl) ⇌ CC(Cl)C(OC(=O)CS)C(N)=O | addition of hydrogen chloride to the C=C bond | -18.5 |
| C=CC(OC(=O)CS)C(N)=O + methane (C) ⇌ ethylene (C=C) + CC(OC(=O)CS)C(N)=O | exchange of groups with methane | 2.1 |
| C=CC(OC(=O)CSC)SC + 1,3-butadiene (C=CC=C) ⇌ CSCC(=O)OC(SC)C1CC=CCC1 | Diels-Alder reaction with 1,3-butadiene | -39.6 |
| C=CC(OC(=O)CSC)SC + hydrogen peroxide (OO) ⇌ C=CC(OC(=O)CSC)S(C)=O + water (O) | oxidation of the sulfur atom with hydrogen peroxide | -48.4 |
| C=CC(OC(=O)CSC)SC + hydrogen chloride (Cl) ⇌ CSCC(=O)OC(CCCl)SC | addition of hydrogen chloride to the C=C bond | -14.4 |
| C=CC(OC(=O)CSC)SC + hydrogen peroxide (OO) ⇌ C=CC(OC(=O)CS(C)=O)SC + water (O) | oxidation of the sulfur atom with hydrogen peroxide | -52.1 |
| C=CC(OC(=O)CSC)c1ccc(C)cc1 + water (O) ⇌ CSCC(=O)OC(c1ccc(C)cc1)C(C)O | addition of water to the C=C bond | -14.2 |
| C=CC(OC(=O)CSC)c1ccc(C)cc1 + hydrogen peroxide (OO) ⇌ C=CC(OC(=O)CS(C)=O)c1ccc(C)cc1 + water (O) | oxidation of the sulfur atom with hydrogen peroxide | -51.8 |
| C=CC(OC(=O)CSC)c1ccc(C)cc1 + hydrogen bromide (Br) ⇌ CSCC(=O)OC(c1ccc(C)cc1)C(C)Br | addition of hydrogen bromide to the C=C bond | -20.3 |
| C=CC(OC(=O)CSC)c1ccc(C)cc1 + bromine (BrBr) ⇌ CSCC(=O)OC(c1ccc(C)cc1)C(Br)CBr | addition of bromine to the C=C bond | -27.9 |
| C=CC(OC(=O)C[N+](=O)[O-])Oc1ccccc1 + 1,3-butadiene (C=CC=C) ⇌ O=C(C[N+](=O)[O-])OC(Oc1ccccc1)C1CC=CCC1 | Diels-Alder reaction with 1,3-butadiene | -42.7 |
| C=CC(OC(=O)C[N+](=O)[O-])Oc1ccccc1 + water (O) ⇌ C=CC(O)Oc1ccccc1 + O=C(O)C[N+](=O)[O-] | hydrolysis of the C(=O)-O bond | 1.0 |
| C=CC(OC(=O)C[N+](=O)[O-])Oc1ccccc1 + methane (C) ⇌ C=CC(OC=O)Oc1ccccc1 + CC[N+](=O)[O-] | exchange of groups with methane | 3.0 |
| C=CC(OC(=O)C[N+](=O)[O-])Oc1ccccc1 + bromine (BrBr) ⇌ O=C(C[N+](=O)[O-])OC(Oc1ccccc1)C(Br)CBr | addition of bromine to the C=C bond | -28.0 |
| C=CC(OC(=O)C[SiH3])OC(F)(F)F + 1,3-butadiene (C=CC=C) ⇌ O=C(C[SiH3])OC(OC(F)(F)F)C1CC=CCC1 | Diels-Alder reaction with 1,3-butadiene | -43.3 |
| C=CC(OC(=O)C[SiH3])OC(F)(F)F + water (O) ⇌ O=C(C[SiH3])OC(CCO)OC(F)(F)F | addition of water to the C=C bond | -12.4 |
| C=CC(OC(=O)C[SiH3])OC(F)(F)F + bromine (BrBr) ⇌ O=C(C[SiH3])OC(OC(F)(F)F)C(Br)CBr | addition of bromine to the C=C bond | -27.9 |
| C=CC(OC(=O)C[SiH3])OC(F)(F)F + hydrogen bromide (Br) ⇌ CC(Br)C(OC(=O)C[SiH3])OC(F)(F)F | addition of hydrogen bromide to the C=C bond | -20.0 |
| C=CC(OC(=O)Cc1ccc(C#N)cc1)S(C)=O + bromine (BrBr) ⇌ CS(=O)C(OC(=O)Cc1ccc(C#N)cc1)C(Br)CBr | addition of bromine to the C=C bond | -26.4 |
| C=CC(OC(=O)Cc1ccc(C#N)cc1)S(C)=O + chlorine (ClCl) ⇌ C=CC(OC(=O)Cc1ccc(C#N)cc1)S(=O)CCl + hydrogen chloride (Cl) | chlorination of a saturated carbon | -24.1 |
| C=CC(OC(=O)Cc1ccc(C#N)cc1)S(C)=O + hydrogen chloride (Cl) ⇌ CS(=O)C(CCCl)OC(=O)Cc1ccc(C#N)cc1 | addition of hydrogen chloride to the C=C bond | -15.6 |
| C=CC(OC(=O)Cc1ccc(C#N)cc1)S(C)=O + water (O) ⇌ C=CC(OC(=O)Cc1ccc(C(N)=O)cc1)S(C)=O | addition of water to the C≡N bond | -16.3 |
| C=CC(OC(=O)Cc1ccc(C)cc1)C(=C)C + water (O) ⇌ C=CC(OC(=O)Cc1ccc(C)cc1)C(C)CO | addition of water to the C=C bond | -8.5 |
| C=CC(OC(=O)Cc1ccc(C)cc1)C(=C)C + hydrogen chloride (Cl) ⇌ C=CC(OC(=O)Cc1ccc(C)cc1)C(C)(C)Cl | addition of hydrogen chloride to the C=C bond | -18.1 |
| C=CC(OC(=O)Cc1ccc(C)cc1)C(=C)C + methane (C) ⇌ C=CC(C=C)OC(=O)Cc1ccc(C)cc1 + ethane (CC) | exchange of groups with methane | 7.2 |
| C=CC(OC(=O)Cc1ccc(C)cc1)C(=C)C + nitric acid (O[N+](=O)[O-]) ⇌ C=CC(OC(=O)Cc1ccc(C)cc1[N+](=O)[O-])C(=C)C + water (O) | nitration of the aromatic ring with nitric acid | -28.7 |
| C=CC(OC(=O)Cc1ccc(C)cc1)C1CCC1 + 1,3-butadiene (C=CC=C) ⇌ Cc1ccc(CC(=O)OC(C2CC=CCC2)C2CCC2)cc1 | Diels-Alder reaction with 1,3-butadiene | -40.3 |
| C=CC(OC(=O)Cc1ccc(C)cc1)C1CCC1 + hydrogen bromide (Br) ⇌ Cc1ccc(CC(=O)OC(C(C)Br)C2CCC2)cc1 | addition of hydrogen bromide to the C=C bond | -19.7 |
| C=CC(OC(=O)Cc1ccc(C)cc1)C1CCC1 + chlorine (ClCl) ⇌ C=CC(Cl)(OC(=O)Cc1ccc(C)cc1)C1CCC1 + hydrogen chloride (Cl) | chlorination of a saturated carbon | -27.6 |
| C=CC(OC(=O)Cc1ccc(C)cc1)C1CCC1 + hydrogen bromide (Br) ⇌ Cc1ccc(CC(=O)OC(CCBr)C2CCC2)cc1 | addition of hydrogen bromide to the C=C bond | -17.8 |
| C=CC(OC(=O)Cc1ccc(F)cc1)C(F)(F)F + nitric acid (O[N+](=O)[O-]) ⇌ C=CC(OC(=O)Cc1ccc(F)cc1[N+](=O)[O-])C(F)(F)F + water (O) | nitration of the aromatic ring with nitric acid | -27.7 |
| C=CC(OC(=O)Cc1ccc(F)cc1)C(F)(F)F + methane (C) ⇌ propene (C=CC) + O=C(Cc1ccc(F)cc1)OCC(F)(F)F | exchange of groups with methane | 4.5 |
| C=CC(OC(=O)Cc1ccc(F)cc1)C(F)(F)F + water (O) ⇌ CC(O)C(OC(=O)Cc1ccc(F)cc1)C(F)(F)F | addition of water to the C=C bond | -13.4 |
| C=CC(OC(=O)Cc1ccc(F)cc1)C(F)(F)F + water (O) ⇌ C=CC(O)C(F)(F)F + O=C(O)Cc1ccc(F)cc1 | hydrolysis of the C(=O)-O bond | 2.4 |
| C=CC(OC(=O)Cc1ccco1)C(=C)C + nitric acid (O[N+](=O)[O-]) ⇌ C=CC(OC(=O)Cc1cc([N+](=O)[O-])co1)C(=C)C + water (O) | nitration of the aromatic ring with nitric acid | -27.0 |
| C=CC(OC(=O)Cc1ccco1)C(=C)C + water (O) ⇌ C=C(C)C(CCO)OC(=O)Cc1ccco1 | addition of water to the C=C bond | -12.0 |
| C=CC(OC(=O)Cc1ccco1)C(=C)C + hydrogen bromide (Br) ⇌ C=CC(OC(=O)Cc1ccco1)C(C)(C)Br | addition of hydrogen bromide to the C=C bond | -19.2 |
| C=CC(OC(=O)Cc1ccco1)C(=C)C + water (O) ⇌ C=CC(OC(=O)Cc1ccco1)C(C)CO | addition of water to the C=C bond | -10.3 |